**Computed conformers (gas phase, atoms numbered as in the SMILES, hydrogens last, machine-learned potential, ±0.4 kJ/mol)**

**C[C@H](C/C=N/O)c1ccc(/C=C/n2ncnc2C(N)=O)cc1N**

{"conformer": "1", "shape": "C1-C2-C3-C4 167°; C2-C3-C4-N5 -12°; C4-N5-O6-H31 -177°; C1-C2-C7-C8 56°; C9-C10-C11-C12 173°; hydrogen bond N23-H···N5 2.23 Å", "energy_above_the_lowest_kj_per_mol": 0.0}
{"conformer": "2", "shape": "C1-C2-C3-C4 -180°; C2-C3-C4-N5 -106°; C4-N5-O6-H31 176°; C1-C2-C7-C8 39°; C9-C10-C11-C12 176°", "energy_above_the_lowest_kj_per_mol": 1.2}
{"conformer": "3", "shape": "C1-C2-C3-C4 63°; C2-C3-C4-N5 -117°; C4-N5-O6-H31 180°; C1-C2-C7-C8 27°; C9-C10-C11-C12 177°", "energy_above_the_lowest_kj_per_mol": 6.0}
{"conformer": "4", "shape": "C1-C2-C3-C4 176°; C2-C3-C4-N5 -115°; C4-N5-O6-H31 -180°; C1-C2-C7-C8 -120°; C9-C10-C11-C12 0°", "energy_above_the_lowest_kj_per_mol": 12.8}

**C[C@H](C/C=N\O)c1ccc(/C=C/n2ncnc2C(N)=O)cc1N**

{"conformer": "1", "shape": "C1-C2-C3-C4 67°; C2-C3-C4-N5 80°; C4-N5-O6-H31 179°; C1-C2-C7-C8 25°; C9-C10-C11-C12 -8°; hydrogen bond N23-H···O6 2.17 Å", "energy_above_the_lowest_kj_per_mol": 0.0}
{"conformer": "2", "shape": "C1-C2-C3-C4 64°; C2-C3-C4-N5 75°; C4-N5-O6-H31 178°; C1-C2-C7-C8 16°; C9-C10-C11-C12 -5°; hydrogen bond N23-H···O6 2.25 Å", "energy_above_the_lowest_kj_per_mol": 1.8}
{"conformer": "3", "shape": "C1-C2-C3-C4 -177°; C2-C3-C4-N5 -76°; C4-N5-O6-H31 -173°; C1-C2-C7-C8 46°; C9-C10-C11-C12 176°", "energy_above_the_lowest_kj_per_mol": 2.7}
{"conformer": "4", "shape": "C1-C2-C3-C4 172°; C2-C3-C4-N5 -83°; C4-N5-O6-H31 -178°; C1-C2-C7-C8 -122°; C9-C10-C11-C12 -180°", "energy_above_the_lowest_kj_per_mol": 16.2}

**C[C@H](C/C=N/O)c1ccc2ccc(Sc3ccncc3)cc2c1**

{"conformer": "1", "shape": "C1-C2-C3-C4 63°; C2-C3-C4-N5 -117°; C4-N5-O6-H31 180°; C1-C2-C7-C8 62°; C12-C13-S14-C15 74°", "energy_above_the_lowest_kj_per_mol": 0.0}
{"conformer": "2", "shape": "C1-C2-C3-C4 177°; C2-C3-C4-N5 -118°; C4-N5-O6-H31 179°; C1-C2-C7-C8 -121°; C12-C13-S14-C15 77°", "energy_above_the_lowest_kj_per_mol": 0.9}
{"conformer": "3", "shape": "C1-C2-C3-C4 63°; C2-C3-C4-N5 -117°; C4-N5-O6-H31 179°; C1-C2-C7-C8 -124°; C12-C13-S14-C15 71°", "energy_above_the_lowest_kj_per_mol": 2.0}
{"conformer": "4", "shape": "C1-C2-C3-C4 70°; C2-C3-C4-N5 9°; C4-N5-O6-H31 180°; C1-C2-C7-C8 -120°; C12-C13-S14-C15 -67°", "energy_above_the_lowest_kj_per_mol": 4.7}

**C[C@H](C/C=N/O)n1c(CCO)cnc1/N=N/c1nnc[nH]1**

{"conformer": "1", "shape": "C1-C2-C3-C4 179°; C2-C3-C4-N5 -96°; C4-N5-O6-H29 173°; C1-C2-N7-C8 -131°; N7-C8-C9-C10 -144°; hydrogen bond O11-H···O6 2.02 Å", "energy_above_the_lowest_kj_per_mol": 0.0}
{"conformer": "2", "shape": "C1-C2-C3-C4 -178°; C2-C3-C4-N5 -101°; C4-N5-O6-H29 177°; C1-C2-N7-C8 -122°; N7-C8-C9-C10 77°", "energy_above_the_lowest_kj_per_mol": 0.7}
{"conformer": "3", "shape": "C1-C2-C3-C4 76°; C2-C3-C4-N5 5°; C4-N5-O6-H29 179°; C1-C2-N7-C8 -112°; N7-C8-C9-C10 -86°", "energy_above_the_lowest_kj_per_mol": 3.2}
{"conformer": "4", "shape": "C1-C2-C3-C4 28°; C2-C3-C4-N5 -105°; C4-N5-O6-H29 177°; C1-C2-N7-C8 -111°; N7-C8-C9-C10 -74°; hydrogen bond N21-H···N5 2.16 Å", "energy_above_the_lowest_kj_per_mol": 6.1}
{"conformer": "5", "shape": "C1-C2-C3-C4 -178°; C2-C3-C4-N5 -102°; C4-N5-O6-H29 176°; C1-C2-N7-C8 -122°; N7-C8-C9-C10 -170°", "energy_above_the_lowest_kj_per_mol": 7.9}

**C[C@H](C/C=N\O)n1c(CCO)cnc1/N=N/c1nnc[nH]1**

{"conformer": "1", "shape": "C1-C2-C3-C4 -161°; C2-C3-C4-N5 -98°; C4-N5-O6-H29 -170°; C1-C2-N7-C8 -113°; N7-C8-C9-C10 -72°; hydrogen bond O11-H···O6 1.89 Å", "energy_above_the_lowest_kj_per_mol": 0.0}
{"conformer": "2", "shape": "C1-C2-C3-C4 -172°; C2-C3-C4-N5 -95°; C4-N5-O6-H29 177°; C1-C2-N7-C8 -103°; N7-C8-C9-C10 -89°; hydrogen bond O11-H···N5 2.27 Å", "energy_above_the_lowest_kj_per_mol": 2.5}
{"conformer": "3", "shape": "C1-C2-C3-C4 63°; C2-C3-C4-N5 77°; C4-N5-O6-H29 176°; C1-C2-N7-C8 -114°; N7-C8-C9-C10 -80°", "energy_above_the_lowest_kj_per_mol": 2.5}
{"conformer": "4", "shape": "C1-C2-C3-C4 -177°; C2-C3-C4-N5 -75°; C4-N5-O6-H29 -176°; C1-C2-N7-C8 -118°; N7-C8-C9-C10 173°", "energy_above_the_lowest_kj_per_mol": 8.9}
{"conformer": "5", "shape": "C1-C2-C3-C4 61°; C2-C3-C4-N5 76°; C4-N5-O6-H29 176°; C1-C2-N7-C8 -115°; N7-C8-C9-C10 -75°", "energy_above_the_lowest_kj_per_mol": 10.0}

**C[C@H](C/C=N\O)n1c(CCO)cnc1/N=N\c1nnc[nH]1**

{"conformer": "1", "shape": "C1-C2-C3-C4 -175°; C2-C3-C4-N5 -83°; C4-N5-O6-H29 -174°; C1-C2-N7-C8 -105°; N7-C8-C9-C10 -82°; hydrogen bond N21-H···N13 1.73 Å", "energy_above_the_lowest_kj_per_mol": 0.0}
{"conformer": "2", "shape": "C1-C2-C3-C4 69°; C2-C3-C4-N5 75°; C4-N5-O6-H29 175°; C1-C2-N7-C8 -122°; N7-C8-C9-C10 -163°", "energy_above_the_lowest_kj_per_mol": 21.5}